## Bond lengths and angles of CC(C)[C@@H]1C[C@@H](O)CO1, calculated (gas phase, atoms numbered as in the SMILES, hydrogens last)

bond: length (Å)
- C1-C2: 1.524
- C2-C3: 1.522
- C2-C4: 1.522
- C4-C5: 1.539
- C5-C6: 1.526
- C6-O7: 1.418
- C6-C8: 1.515
- C8-O9: 1.423
- O9-C4: 1.442

angle: value (degrees)
- C1-C2-C3: 110.7
- C1-C2-C4: 110.0
- C3-C2-C4: 110.8
- C2-C4-C5: 114.1
- C2-C4-O9: 111.0
- C5-C4-O9: 105.6
- C4-C5-C6: 103.4
- C5-C6-O7: 112.1
- C5-C6-C8: 100.3
- O7-C6-C8: 111.1
- C6-C8-O9: 103.3
- C8-O9-C4: 108.1